Electron affinities of radicals, calculated (isolated molecules, 298.15 K, machine-learned potential, ±0.6 kcal/mol):

{"radical": "COC(=O)c1ccc(F)cc1C([O])=O", "anion": "COC(=O)c1ccc(F)cc1C(=O)[O-]", "electron_affinity_kcal_per_mol": 92.9}